Reaction enthalpies from bond strengths, calculated (isolated molecules, 298.15 K, bond dissociation enthalpies in kcal/mol, ±0.5 kcal/mol)

CS(=O)CC(=O)N=[N+]=[N-] + methane (C) -> methyl azide (CN=[N+]=[N-]) + CS(=O)CC=O; broken N-C in CS(=O)CC(=O)N=[N+]=[N-] 77.9, C-H in methane (C) 104.7; formed N-C in methyl azide (CN=[N+]=[N-]) 71.0, C-H in CS(=O)CC=O 89.3; ΔH 182.6 - 160.3 = 22.3 kcal/mol

Clc1nccc(C2CC2)n1 + methane (C) -> chloromethane (CCl) + c1cc(C2CC2)ncn1; broken Cl-C in Clc1nccc(C2CC2)n1 93.5, C-H in methane (C) 104.7; formed Cl-C in chloromethane (CCl) 83.6, C-H in c1cc(C2CC2)ncn1 108.3; ΔH 198.2 - 191.9 = 6.3 kcal/mol

CC(=O)n1cnc(NN)n1 + chloromethane (CCl) -> CNN + CC(=O)n1cnc(Cl)n1; broken N-C in CC(=O)n1cnc(NN)n1 95.2, C-Cl in chloromethane (CCl) 83.6; formed N-C in CNN 65.8, C-Cl in CC(=O)n1cnc(Cl)n1 100.2; ΔH 178.8 - 166.0 = 12.8 kcal/mol